## Effects of one substituent (computed, gas phase, 298.15 K, machine-learned potential, ±2 kJ/mol)

### Bond dissociation enthalpy

substituent: molecule | product | bond dissociation enthalpy (kJ/mol)
H: CCC(=N)OC | [CH2]C + CO[C]=N | 392
oxiranyl: CCC(=N)OCC1CO1 | [CH2]C + N=[C]OCC1CO1 | 394
carboxymethyl: CCC(=N)OCCC(=O)O | [CH2]C + N=[C]OCCC(=O)O | 395
chloromethyl: CCC(=N)OCCCl | [CH2]C + N=[C]OCCCl | 396
mercapto: CCC(=N)OCS | [CH2]C + N=[C]OCS | 396
cyano: CCC(=N)OCC#N | [CH2]C + N#CCO[C]=N | 400

2-furyl: CCCC(Br)c1ccco1 | CCC[C](Br)c1ccco1 + [H] | 353
isopropenyl: C=C(C)C(Br)CCC | C=C(C)[C](Br)CCC + [H] | 362
4-cyanophenyl: CCCC(Br)c1ccc(C#N)cc1 | CCC[C](Br)c1ccc(C#N)cc1 + [H] | 362
benzyl: CCCC(Br)Cc1ccccc1 | CCC[C](Br)Cc1ccccc1 + [H] | 407
ethyl: CCCC(Br)CC | CCC[C](Br)CC + [H] | 407
H: CCCCBr | CCC[CH]Br + [H] | 413
hydroxymethyl: CCCC(Br)CO | CCC[C](Br)CO + [H] | 414
acetoxy: CCCC(Br)OC(C)=O | CCC[C](Br)OC(C)=O + [H] | 417

### Proton affinity

substituent: molecule | product | proton affinity (kJ/mol)
trifluoromethoxy: FC(F)(F)OC1C=COC1 | FC(F)(F)OC1C=C[OH+]C1 | 738
fluoro: FC1C=COC1 | FC1C=C[OH+]C1 | 742
trifluoromethyl: FC(F)(F)C1C=COC1 | FC(F)(F)C1C=C[OH+]C1 | 746
chloro: ClC1C=COC1 | ClC1C=C[OH+]C1 | 747
mercapto: SC1C=COC1 | SC1C=C[OH+]C1 | 765
difluoromethyl: FC(F)C1C=COC1 | FC(F)C1C=C[OH+]C1 | 766
4-fluorophenyl: Fc1ccc(C2C=COC2)cc1 | Fc1ccc(C2C=C[OH+]C2)cc1 | 781
carboxy: O=C(O)C1C=COC1 | O=C(O)C1C=C[OH+]C1 | 785
dimethylamino: CN(C)C1C=COC1 | CN(C)C1C=C[OH+]C1 | 785
fluoromethyl: FCC1C=COC1 | FCC1C=C[OH+]C1 | 788
phenyl: C1=CC(c2ccccc2)CO1 | C1=CC(c2ccccc2)C[OH+]1 | 792
ethyl: CCC1C=COC1 | CCC1C=C[OH+]C1 | 793
cyclopropyl: C1=CC(C2CC2)CO1 | C1=CC(C2CC2)C[OH+]1 | 794
tert-butyl: CC(C)(C)C1C=COC1 | CC(C)(C)C1C=C[OH+]C1 | 800
acetyl: CC(=O)C1C=COC1 | CC(=O)C1C=C[OH+]C1 | 801
2-furyl: C1=CC(c2ccco2)CO1 | C1=CC(c2ccco2)C[OH+]1 | 802
methoxycarbonyl: COC(=O)C1C=COC1 | COC(=O)C1C=C[OH+]C1 | 804
4-aminophenyl: Nc1ccc(C2C=COC2)cc1 | Nc1ccc(C2C=C[OH+]C2)cc1 | 806
propargyl: C#CCC1C=COC1 | C#CCC1C=C[OH+]C1 | 809
hydroxymethyl: OCC1C=COC1 | OCC1C=C[OH+]C1 | 820